Electron affinities of radicals (computed, gas phase, 298.15 K, ±2 kJ/mol):

{"radical": "CON1CCC(C[NH])CC1", "anion": "CON1CCC(C[NH-])CC1", "electron_affinity_kj_per_mol": 84}
{"radical": "CON1CC[C](C(C)=O)CC1", "anion": "CON1CC[C-](C(C)=O)CC1", "electron_affinity_kj_per_mol": 162}
{"radical": "CON1CC[C](C(=O)O)CC1", "anion": "CON1CC[C-](C(=O)O)CC1", "electron_affinity_kj_per_mol": 168}
{"radical": "[CH2]C(=O)C1CCN(OC)CC1", "anion": "[CH2-]C(=O)C1CCN(OC)CC1", "electron_affinity_kj_per_mol": 191}
{"radical": "CON1CCC(C[O])CC1", "anion": "CON1CCC(C[O-])CC1", "electron_affinity_kj_per_mol": 193}
{"radical": "CON1CCC(C([O])=O)CC1", "anion": "CON1CCC(C(=O)[O-])CC1", "electron_affinity_kj_per_mol": 342}